**Computed electron affinities of radicals (isolated molecules, 298.15 K, machine-learned potential, ±0.5 kcal/mol)**

radical	anion	electron affinity (kcal/mol)
C[N]C1CCCC1N	C[N-]C1CCCC1N	22.7
CNC1CCCC1[NH]	CNC1CCCC1[NH-]	24.9
CC(C)(C)C=C[S]	CC(C)(C)C=C[S-]	49.4
[CH2]S(=O)(=O)OC(C)O	[CH2-]S(=O)(=O)OC(C)O	61.6